## Calculated geometry and vibrations (isolated molecules, Å, at the energy minimum)

### O=C(/C=C\O)COC(F)(F)F, C5H5F3O3

Vibrational wavenumbers, cm⁻¹: 17, 44, 100, 113, 130, 211, 262, 369, 394, 438, 475, 516, 609, 633, 638, 682, 760, 799, 904, 913, 940, 1015, 1041, 1116, 1121, 1201, 1221, 1274, 1282, 1300, 1317, 1401, 1413, 1492, 1503, 1635, 1696, 3070, 3129, 3191, 3261, 3287
Zero-point energy: 281 kJ/mol
Entropy at 298.15 K (vibrations below 60 cm^-1 counted as 60): 424.2 J/(mol K)
Rotational constants (GHz): 2.886, 0.471, 0.436

16
O=C(/C=C\O)COC(F)(F)F
O -1.441 -0.990 1.306
C -0.510 -0.524 0.640
C 0.865 -0.877 0.858
C 1.174 -1.761 1.843
O 0.295 -2.339 2.636
C -0.895 0.464 -0.436
O 0.266 0.880 -1.158
C 0.047 1.833 -2.075
F 1.187 2.087 -2.685
F -0.405 2.967 -1.531
F -0.853 1.461 -2.990
H 1.646 -0.450 0.254
H 2.195 -2.056 2.044
H -0.591 -1.998 2.360
H -1.374 1.319 0.041
H -1.607 -0.016 -1.107

### O=C(/C=C\OC(F)(F)F)CF, C5H4F4O2

Vibrational wavenumbers, cm⁻¹: 21, 43, 89, 105, 141, 197, 244, 332, 338, 438, 439, 570, 579, 593, 627, 658, 769, 787, 838, 919, 956, 1021, 1069, 1137, 1231, 1234, 1252, 1281, 1286, 1327, 1421, 1447, 1478, 1706, 1758, 3057, 3110, 3209, 3226
Zero-point energy: 245 kJ/mol
Entropy at 298.15 K (vibrations below 60 cm^-1 counted as 60): 428.8 J/(mol K)
Rotational constants (GHz): 2.187, 0.529, 0.461

15
O=C(/C=C\OC(F)(F)F)CF
O 1.998 2.387 0.563
C 1.340 1.403 0.313
C -0.130 1.442 0.488
C -1.023 0.478 0.270
O -0.651 -0.767 -0.185
C -1.663 -1.654 -0.363
F -1.135 -2.776 -0.797
F -2.551 -1.217 -1.250
F -2.316 -1.889 0.771
C 1.995 0.125 -0.176
F 3.347 0.296 -0.268
H -0.510 2.389 0.842
H -2.081 0.617 0.434
H 1.782 -0.690 0.515
H 1.599 -0.144 -1.156